# Conformers of C=CC(=O)CC(C)C, calculated (isolated molecules, atoms numbered as in the SMILES, hydrogens last, ±0.4 kJ/mol)

{"conformer": "1", "shape": "C1-C2-C3-O4 -178°; C2-C3-C5-C6 172°; C3-C5-C6-C7 167°", "delta_e_kj_per_mol": 0.0}
{"conformer": "2", "shape": "C1-C2-C3-O4 -1°; C2-C3-C5-C6 -172°; C3-C5-C6-C7 70°", "delta_e_kj_per_mol": 1.0}
{"conformer": "3", "shape": "C1-C2-C3-O4 176°; C2-C3-C5-C6 -78°; C3-C5-C6-C7 174°", "delta_e_kj_per_mol": 2.1}
{"conformer": "4", "shape": "C1-C2-C3-O4 176°; C2-C3-C5-C6 114°; C3-C5-C6-C7 172°", "delta_e_kj_per_mol": 3.1}
{"conformer": "5", "shape": "C1-C2-C3-O4 4°; C2-C3-C5-C6 70°; C3-C5-C6-C7 63°", "delta_e_kj_per_mol": 3.1}